Tautomeric equilibria (calculated, gas phase, 298.15 K, ±0.5 kcal/mol)

tautomer A: tautomer B; ΔH (A to B) (kcal/mol); ΔG (A to B) (kcal/mol)
- c1ccc(-c2c[nH]c(C3CC3)n2)cc1: c1ccc(-c2cnc(C3CC3)[nH]2)cc1; 1.2; 1.2
- CNC(=O)c1cccc(CN)c1: CN=C(O)c1cccc(CN)c1; 14.0; 14.6
- Sc1cnccc1C1CC1: S=C1C=NC=CC1C1CC1; 30.1; 30.1